# Reaction energies, calculated (gas phase, 298.15 K, ±3 kJ/mol)

reaction                                                                               heat of reaction (kJ/mol)  ΔG (kJ/mol)
CC1CCN(C)C(=O)C1 + ClCl ⇌ CN1CCC(C)(Cl)CC1=O + Cl                                      -138                       -134
CC1CCN(C)C(=O)C1 + ClCl ⇌ CC1CCN(C)C(=O)C1Cl + Cl                                      -114                       -111
CC1CCN(C2CC2)C(=O)C1 + [H][H] ⇌ CCCN1CCC(C)CC1=O                                       -158                       -127
CC1CCN(C2CC2)C(=O)C1 + ClCl ⇌ CC1CC(=O)N(C2CC2)CC1Cl + Cl                              -127                       -125
CC1CCN(CN)C(=O)C1 + ClCl ⇌ CC1CCN(C(N)Cl)C(=O)C1 + Cl                                  -137                       -133
CC1CCN(CN)C(=O)C1 + ClCl ⇌ NCN1CCC(CCl)CC1=O + Cl                                      -119                       -116
CC1CCN(Cc2ccccc2)C(=O)C1 + O[N+](=O)[O-] ⇌ CC1CCN(Cc2ccccc2[N+](=O)[O-])C(=O)C1 + O    -119                       -109
CC1CCN(Cc2ccccc2)C(=O)C1 + O[N+](=O)[O-] ⇌ CC1CCN(Cc2cccc([N+](=O)[O-])c2)C(=O)C1 + O  -130                       -122
CC1CCN(N(C)C)C(=O)C1 + ClCl ⇌ CC1CC(=O)N(N(C)C)C(Cl)C1 + Cl                            -139                       -134
CC1CCN(N(C)C)C(=O)C1 + ClCl ⇌ CN(C)N1CCC(CCl)CC1=O + Cl                                -119                       -116
CC1CCN(N)C(=O)C1 + ClCl ⇌ CC1CC(=O)N(N)CC1Cl + Cl                                      -126                       -122
CC1CCN(N)C(=O)C1 + ClCl ⇌ CC1(Cl)CCN(N)C(=O)C1 + Cl                                    -137                       -133